Calculated tautomeric equilibria (gas phase, 298.15 K, ±0.6 kcal/mol)

tautomer A	tautomer B	ΔH (A to B) (kcal/mol)	ΔG (A to B) (kcal/mol)
C#Cc1ccc2nc(CN)[nH]c2c1	C#Cc1ccc2[nH]c(CN)nc2c1	0.1	0.2
C#Cc1ccc2nc(CO)[nH]c2c1	C#Cc1ccc2[nH]c(CO)nc2c1	0.2	0.2
C#Cc1ccc2nc(Cc3ccccc3)[nH]c2c1	C#Cc1ccc2[nH]c(Cc3ccccc3)nc2c1	0.2	0.3
C#Cc1ccc2nc(Cc3ccccc3)[nH]c2c1	C#Cc1ccc2c(c1)NC(=Cc1ccccc1)N2	16.2	15.8
C#Cc1ccc2nc(N(C)C)[nH]c2c1	C#Cc1ccc2[nH]c(N(C)C)nc2c1	0.3	0.3